Geometry and vibrations of O=C[C@@H]1COC[C@@H]2CCC[C@]21/C=N\O, C10H15NO3, computed (gas phase, Å, at the energy minimum)

Vibrational wavenumbers, cm⁻¹: 55, 101, 106, 135, 183, 197, 213, 238, 252, 304, 319, 357, 390, 418, 435, 485, 517, 562, 613, 652, 670, 692, 774, 830, 866, 884, 908, 918, 927, 946, 954, 991, 1006, 1018, 1059, 1076, 1104, 1113, 1131, 1158, 1167, 1194, 1228, 1237, 1248, 1267, 1289, 1304, 1314, 1326, 1331, 1339, 1358, 1364, 1382, 1391, 1399, 1424, 1431, 1496, 1503, 1506, 1514, 1523, 1699, 1769, 2959, 2992, 2998, 3014, 3016, 3043, 3050, 3071, 3099, 3103, 3119, 3134, 3151, 3176, 3835
Zero-point energy: 648 kJ/mol
Entropy at 298.15 K (vibrations below 60 cm^-1 counted as 60): 458.3 J/(mol K)
Rotational constants (GHz): 0.898, 0.744, 0.510

29
O=C[C@@H]1COC[C@@H]2CCC[C@]21/C=N\O
H 1.3656 -1.8032 0.9060
O -0.1855 -1.3387 2.5775
C 1.2506 -1.2174 0.0001
C -1.0328 1.2926 -1.6209
H -1.0898 1.5663 -2.6728
H -2.0075 -0.6406 0.0541
C 0.1824 -0.1176 0.1071
H -2.0344 0.9799 -1.3001
C 0.7840 -2.0671 -1.2061
O 0.2633 1.8112 3.0903
H -0.2362 3.2190 0.8978
O -0.6457 2.4684 -0.9269
H -1.4664 1.9573 0.9068
H 0.0852 -1.1477 -3.0935
H 1.6630 0.4680 2.5642
H -1.1977 -1.5102 -1.9534
H 0.9543 0.6247 -1.7158
N -1.3345 -1.2585 1.7779
C -1.1104 -0.6863 0.6589
C -0.1666 -1.1620 -2.0347
H 1.6336 -2.4003 -1.7984
C 0.5586 1.2115 0.7896
C -0.5082 2.2588 0.4690
H -0.5355 -1.6877 3.4008
H 0.2630 -2.9593 -0.8634
H 2.2068 -0.7374 -0.2205
H 1.5027 1.5263 0.3257
C 0.8427 1.1413 2.2687
C -0.0046 0.2085 -1.3878